Proton affinity by substituent (calculated, gas phase, 298.15 K, ±3 kJ/mol)

{"substituent": "nitro", "molecule": "COC(=O)CNc1cccc([N+](=O)[O-])c1", "product": "COC(=O)C[NH2+]c1cccc([N+](=O)[O-])c1", "proton_affinity_kj_per_mol": 876}
{"substituent": "trifluoromethyl", "molecule": "COC(=O)CNc1cccc(C(F)(F)F)c1", "product": "COC(=O)C[NH2+]c1cccc(C(F)(F)F)c1", "proton_affinity_kj_per_mol": 890}
{"substituent": "ethynyl", "molecule": "C#Cc1cccc(NCC(=O)OC)c1", "product": "C#Cc1cccc([NH2+]CC(=O)OC)c1", "proton_affinity_kj_per_mol": 910}
{"substituent": "carbamoyl", "molecule": "COC(=O)CNc1cccc(C(N)=O)c1", "product": "COC(=O)C[NH2+]c1cccc(C(N)=O)c1", "proton_affinity_kj_per_mol": 912}
{"substituent": "hydroxy", "molecule": "COC(=O)CNc1cccc(O)c1", "product": "COC(=O)C[NH2+]c1cccc(O)c1", "proton_affinity_kj_per_mol": 919}
{"substituent": "methylthio", "molecule": "COC(=O)CNc1cccc(SC)c1", "product": "COC(=O)C[NH2+]c1cccc(SC)c1", "proton_affinity_kj_per_mol": 923}
{"substituent": "phenyl", "molecule": "COC(=O)CNc1cccc(-c2ccccc2)c1", "product": "COC(=O)C[NH2+]c1cccc(-c2ccccc2)c1", "proton_affinity_kj_per_mol": 924}
{"substituent": "cyclopropyl", "molecule": "COC(=O)CNc1cccc(C2CC2)c1", "product": "COC(=O)C[NH2+]c1cccc(C2CC2)c1", "proton_affinity_kj_per_mol": 929}